Electron affinities of radicals, computed (gas phase, 298.15 K, ±0.5 kcal/mol)

radical: anion, electron affinity (kcal/mol)
c1ccc(Cc2cccc([N]CC3CC3)c2)cc1: c1ccc(Cc2cccc([N-]CC3CC3)c2)cc1, 43.0
[C]#CCOc1cccc(-c2ccccc2)c1: [C-]#CCOc1cccc(-c2ccccc2)c1, 80.4
[C]#CCOc1cccc(C#C)c1: [C-]#CCOc1cccc(C#C)c1, 79.7
[C]#Cc1cccc(OCC#C)c1: [C-]#Cc1cccc(OCC#C)c1, 75.0
[C]#CCOc1cccc(C(N)=O)c1: [C-]#CCOc1cccc(C(N)=O)c1, 88.5
C#CCOc1cccc(C([NH])=O)c1: C#CCOc1cccc(C([NH-])=O)c1, 72.5
[C]#CCOc1cccc(C=C)c1: [C-]#CCOc1cccc(C=C)c1, 79.0
[C]#CCOc1cccc(CC)c1: [C-]#CCOc1cccc(CC)c1, 78.1
[C]#CCOc1cccc(CN)c1: [C-]#CCOc1cccc(CN)c1, 80.8
C#CCOc1cccc(C[NH])c1: C#CCOc1cccc(C[NH-])c1, 25.4